**Computed reaction enthalpies from bond strengths (isolated molecules, 298.15 K, bond dissociation enthalpies in kcal/mol, ±0.6 kcal/mol)**

CCc1cccc2ccc(C(F)(F)F)cc12 + hydrogen chloride (Cl) -> chloromethane (CCl) + Cc1cccc2ccc(C(F)(F)F)cc12; broken C-C in CCc1cccc2ccc(C(F)(F)F)cc12 76.5, Cl-H in hydrogen chloride (Cl) 103.0; formed C-Cl in chloromethane (CCl) 83.6, C-H in Cc1cccc2ccc(C(F)(F)F)cc12 89.1; ΔH 179.5 - 172.7 = 6.8 kcal/mol